Bond strengths of COCC(O)CC=O, calculated (isolated molecules, 298.15 K, ±0.5 kcal/mol)

bond	radicals formed	bond dissociation enthalpy (kcal/mol)
C-C	COC[CH]O + [CH2]C=O	80.6
C-O	methyl radical, [CH3] + [O]CC(O)CC=O	83.7
C-C	[CH2]OC + O=CC[CH]O	83.9
C-C	[CH2]C(O)COC + formyl radical, [CH]=O	84.9
C-O	methoxy radical, C[O] + [CH2]C(O)CC=O	86.9
C-H	COCC(O)C[C]=O + hydrogen atom, [H]	90.1
C-H	COCC(O)[CH]C=O + hydrogen atom, [H]	92.8
C-H	COC[C](O)CC=O + hydrogen atom, [H]	94.2
C-H	[CH2]OCC(O)CC=O + hydrogen atom, [H]	96.5
C-H	CO[CH]C(O)CC=O + hydrogen atom, [H]	96.9
C-O	COC[CH]CC=O + hydroxyl radical, [OH]	97.7
O-H	COCC([O])CC=O + hydrogen atom, [H]	107.2